## Tautomers, computed (gas phase, 298.15 K, from a machine-learned potential, ±2 kJ/mol)

tautomer A: tautomer B, ΔH (A to B) (kJ/mol), ΔG (A to B) (kJ/mol), B at equilibrium (%)
C=C(O)OC(O)CC=O: CC(=O)OC(O)CC=O, -112, -116, >99
CC(=O)OC(O)C=CO: CC(=O)OC(O)CC=O, -26, -29, >99
C=C(O)OC(O)C=CO: CC(=O)OC(O)CC=O, -143, -147, >99
C=C(O)OCC(C)C(F)(F)F: CC(=O)OCC(C)C(F)(F)F, -108, -109, >99
COC(=O)CC(O)=CC(O)CN: COC(=O)CC(=O)CC(O)CN, -34, -34, >99
COC(=O)C=C(O)CC(O)CN: COC(=O)CC(=O)CC(O)CN, 2, 1, 45
COC(O)=CC(O)=CC(O)CN: COC(=O)CC(=O)CC(O)CN, -107, -109, >99
COC(O)=C1C2CCCC12: COC(=O)C1C2CCCC21, -159, -156, >99